# Conformers, computed (isolated molecules, atoms numbered as in the SMILES, hydrogens last, ±0.004 eV)

## CN(/C(=N\O)n1ccnn1)[C@]12CNCC[C@@H]1CCCS2

| conformer | shape | ΔE (eV) |
| --- | --- | --- |
| 1 | C1-N2-C3-N4 44°; C3-N4-O5-H24 -179°; N2-C3-N6-C7 -148°; C1-N2-C11-C12 -53°; N2 on C11 axial; S20 on C11 equatorial; C17 on C16 equatorial; N2 on C11 axial; C12 on C11 equatorial; C15 on C16 equatorial; hydrogen bond N13-H···O5 2.14 Å | 0.000 |
| 2 | C1-N2-C3-N4 -42°; C3-N4-O5-H24 178°; N2-C3-N6-C7 149°; C1-N2-C11-C12 -69°; N2 on C11 axial; S20 on C11 equatorial; C17 on C16 equatorial; N2 on C11 axial; C12 on C11 equatorial; C15 on C16 equatorial; hydrogen bond N13-H···N10 2.26 Å | 0.006 |
| 3 | C1-N2-C3-N4 103°; C3-N4-O5-H24 8°; N2-C3-N6-C7 -177°; C1-N2-C11-C12 -76°; hydrogen bond O5-H···N13 1.88 Å | 0.084 |
| 4 | C1-N2-C3-N4 -45°; C3-N4-O5-H24 180°; N2-C3-N6-C7 145°; C1-N2-C11-C12 177° | 0.129 |

## CN(/C(=N/OCCO)[C@]1([C@H](CO)C(N)=O)CCCCN1)[C@H](F)NO

| conformer | shape | ΔE (eV) |
| --- | --- | --- |
| 1 | C1-N2-C3-N4 114°; C3-N4-O5-C6 172°; N4-O5-C6-C7 -161°; O5-C6-C7-O8 69°; C6-C7-O8-H32 -82°; C3 on C9 axial; C10 on C9 equatorial; hydrogen bond O8-H···O15 1.84 Å; hydrogen bond N20-H···O5 2.12 Å; hydrogen bond N23-H···N4 2.16 Å | 0.000 |
| 2 | C1-N2-C3-N4 95°; C3-N4-O5-C6 166°; N4-O5-C6-C7 -76°; O5-C6-C7-O8 -60°; C6-C7-O8-H32 -66°; C3 on C9 axial; C10 on C9 equatorial; hydrogen bond O12-H···O8 1.98 Å; hydrogen bond N14-H···N20 2.16 Å; hydrogen bond N20-H···O5 2.05 Å | 0.226 |
| 3 | C1-N2-C3-N4 -117°; C3-N4-O5-C6 177°; N4-O5-C6-C7 179°; O5-C6-C7-O8 -180°; C6-C7-O8-H32 178°; C3 on C9 axial; C10 on C9 equatorial; hydrogen bond N14-H···N20 2.08 Å; hydrogen bond N23-H···N4 2.12 Å | 0.455 |

## CN(/C(=N/OCCO)[C@]1([C@@H](CO)C(N)=O)CCCCN1)[C@H](F)NO

| conformer | shape | ΔE (eV) |
| --- | --- | --- |
| 1 | C1-N2-C3-N4 -29°; C3-N4-O5-C6 178°; N4-O5-C6-C7 62°; O5-C6-C7-O8 -80°; C6-C7-O8-H32 44°; C3 on C9 axial; C10 on C9 equatorial; hydrogen bond O8-H···N4 2.07 Å; hydrogen bond O12-H···O15 2.00 Å; hydrogen bond N14-H···N20 2.10 Å | 0.000 |
| 2 | C1-N2-C3-N4 25°; C3-N4-O5-C6 -178°; N4-O5-C6-C7 78°; O5-C6-C7-O8 66°; C6-C7-O8-H32 -91°; C3 on C9 axial; C10 on C9 equatorial; hydrogen bond O8-H···O15 1.81 Å; hydrogen bond N23-H···N20 2.03 Å | 0.130 |
| 3 | C1-N2-C3-N4 15°; C3-N4-O5-C6 180°; N4-O5-C6-C7 -178°; O5-C6-C7-O8 -180°; C6-C7-O8-H32 73°; C3 on C9 axial; C10 on C9 equatorial | 0.194 |
| 4 | C1-N2-C3-N4 -133°; C3-N4-O5-C6 177°; N4-O5-C6-C7 -172°; O5-C6-C7-O8 -64°; C6-C7-O8-H32 -176°; C3 on C9 axial; C10 on C9 equatorial; hydrogen bond O12-H···O8 1.92 Å; hydrogen bond O24-H···N4 1.94 Å | 0.345 |